# Acidities (computed, gas phase, 298.15 K, ±2 kJ/mol)

## NCC1CC(=O)N(O)C1

ion formed	atom	deprotonation enthalpy (kJ/mol)
NCC1CC(=O)N([O-])C1	O	1480
NCC1[CH-]C(=O)N(O)C1	C	1502
[NH-]CC1CC(=O)N(O)C1	N	1600

## NCC1CC(=O)N(S)C1

ion formed	atom	deprotonation enthalpy (kJ/mol)
NCC1CC(=O)N([S-])C1	S	1410
NCC1[CH-]C(=O)N(S)C1	C	1516
[NH-]CC1CC(=O)N(S)C1	N	1600

## NCC1CC(=O)N(c2ccccc2)C1

ion formed	atom	deprotonation enthalpy (kJ/mol)
NCC1[CH-]C(=O)N(c2ccccc2)C1	C	1515
[NH-]CC1CC(=O)N(c2ccccc2)C1	N	1599

## NCC1CNC(=O)C1

ion formed	atom	deprotonation enthalpy (kJ/mol)
NCC1C[N-]C(=O)C1	N	1509
NCC1[CH-]C(=O)NC1	C	1552
[NH-]CC1CNC(=O)C1	N	1614

## NCN1CC(C(=O)O)CC1=O

ion formed	atom	deprotonation enthalpy (kJ/mol)
NCN1CC(C(=O)[O-])CC1=O	O	1396
NCN1C[C-](C(=O)O)CC1=O	C	1489
NCN1CC(C(=O)O)[CH-]C1=O	C	1509

## NCN1CC(C(F)(F)F)CC1=O

ion formed	atom	deprotonation enthalpy (kJ/mol)
NCN1CC(C(F)(F)F)[CH-]C1=O	C	1509